Conformers of OCC/N=C\C=C\c1cccs1, calculated (gas phase, atoms numbered as in the SMILES, hydrogens last, machine-learned potential, ±0.1 kcal/mol)

conformer  shape                                                                                                                     energy above the lowest (kcal/mol)
1          H13-O1-C2-C3 -50°; O1-C2-C3-N4 56°; C2-C3-N4-C5 175°; N4-C5-C6-C7 179°; C6-C7-C8-C9 180°; hydrogen bond O1-H···N4 2.27 Å  0.00
2          H13-O1-C2-C3 50°; O1-C2-C3-N4 -56°; C2-C3-N4-C5 -172°; N4-C5-C6-C7 -180°; C6-C7-C8-C9 0°; hydrogen bond O1-H···N4 2.27 Å  1.12
3          H13-O1-C2-C3 -69°; O1-C2-C3-N4 176°; C2-C3-N4-C5 90°; N4-C5-C6-C7 179°; C6-C7-C8-C9 178°                                  3.20
4          H13-O1-C2-C3 -179°; O1-C2-C3-N4 180°; C2-C3-N4-C5 180°; N4-C5-C6-C7 180°; C6-C7-C8-C9 -1°                                 3.67